Conformers, calculated (gas phase, atoms numbered as in the SMILES, hydrogens last, from a machine-learned potential, ±0.4 kJ/mol):

C[C@H](O[C@H]1NCCCN1C(F)F)C(=O)Nc1cccnn1:

conformer,shape,ΔE (kJ/mol)
1,C1-C2-O3-C4 165°; C2-O3-C4-N5 124°; C8-N9-C10-F11 -57°; C1-C2-C13-O14 -60°; C2-C13-N15-C16 177°; O3 on C4 equatorial; C10 on N9 axial; hydrogen bond N15-H···N5 2.02 Å,0.00
2,C1-C2-O3-C4 148°; C2-O3-C4-N5 63°; C8-N9-C10-F11 -53°; C1-C2-C13-O14 -81°; C2-C13-N15-C16 179°; O3 on C4 equatorial; C10 on N9 axial,4.85
3,C1-C2-O3-C4 156°; C2-O3-C4-N5 161°; C8-N9-C10-F11 -77°; C1-C2-C13-O14 -76°; C2-C13-N15-C16 178°; O3 on C4 equatorial; C10 on N9 axial,7.59
4,C1-C2-O3-C4 160°; C2-O3-C4-N5 53°; C8-N9-C10-F11 -60°; C1-C2-C13-O14 82°; C2-C13-N15-C16 180°; O3 on C4 equatorial; C10 on N9 axial,11.32
5,C1-C2-O3-C4 93°; C2-O3-C4-N5 155°; C8-N9-C10-F11 -76°; C1-C2-C13-O14 -61°; C2-C13-N15-C16 -178°; O3 on C4 equatorial; C10 on N9 axial,12.69

O=C(O)CC=C=COC(F)(F)F:

conformer,shape,ΔE (kJ/mol)
1,O1-C2-O3-H13 0°; O1-C2-C4-C5 -10°; C2-C4-C5-C6 -133°; C6-C7-O8-C9 3°; C7-O8-C9-F10 -62°,0.00
2,O1-C2-O3-H13 0°; O1-C2-C4-C5 -15°; C2-C4-C5-C6 -135°; C6-C7-O8-C9 -1°; C7-O8-C9-F10 -60°,0.55
3,O1-C2-O3-H13 0°; O1-C2-C4-C5 -10°; C2-C4-C5-C6 -133°; C6-C7-O8-C9 -149°; C7-O8-C9-F10 -61°,0.82
4,O1-C2-O3-H13 -1°; O1-C2-C4-C5 135°; C2-C4-C5-C6 -117°; C6-C7-O8-C9 -2°; C7-O8-C9-F10 -60°,3.32
5,O1-C2-O3-H13 -1°; O1-C2-C4-C5 132°; C2-C4-C5-C6 -122°; C6-C7-O8-C9 -166°; C7-O8-C9-F10 179°,4.07

CC(C)(C)/C(O)=C/C(=O)Cc1ccco1:

conformer,shape,ΔE (kJ/mol)
1,C1-C2-C5-O6 -60°; C2-C5-O6-H25 -180°; C5-C7-C8-O9 0°; C7-C8-C10-C11 -14°; C8-C10-C11-C12 -97°; hydrogen bond O6-H···O9 1.62 Å,0.00
2,C1-C2-C5-O6 -60°; C2-C5-O6-H25 180°; C5-C7-C8-O9 0°; C7-C8-C10-C11 38°; C8-C10-C11-C12 92°; hydrogen bond O6-H···O9 1.64 Å,0.13
3,C1-C2-C5-O6 58°; C2-C5-O6-H25 179°; C5-C7-C8-O9 0°; C7-C8-C10-C11 52°; C8-C10-C11-C12 89°; hydrogen bond O6-H···O9 1.64 Å,0.30
4,C1-C2-C5-O6 178°; C2-C5-O6-H25 180°; C5-C7-C8-O9 -1°; C7-C8-C10-C11 -60°; C8-C10-C11-C12 -91°; hydrogen bond O6-H···O9 1.64 Å,0.57